Computed enthalpies of homolysis (gas phase, 298.15 K, some bonds left out, ±0.6 kcal/mol):

CC(=O)OC(O)C=CC(=O)Oc1ccccc1

bond,radicals formed,enthalpy of homolysis (kcal/mol)
C-C,methyl radical ([CH3]) + O=[C]OC(O)C=CC(=O)Oc1ccccc1,95.7
C-O,acetyl radical (C[C]=O) + [O]C(O)C=CC(=O)Oc1ccccc1,100.9
C-O,CC([O])=O + O=C(C=C[CH]O)Oc1ccccc1,74.0
C-O,CC(=O)O[CH]C=CC(=O)Oc1ccccc1 + hydroxyl radical ([OH]),83.1
C-C,CC(=O)O[CH]O + [CH]=CC(=O)Oc1ccccc1,101.8
C-O,CC(=O)OC(O)C=C[C]=O + phenoxy radical ([O]c1ccccc1),76.3
C-O,CC(=O)OC(O)C=CC([O])=O + phenyl radical ([c]1ccccc1),100.8
C-H,[CH2]C(=O)OC(O)C=CC(=O)Oc1ccccc1 + hydrogen atom ([H]),98.5
C-H,CC(=O)O[C](O)C=CC(=O)Oc1ccccc1 + hydrogen atom ([H]),80.5
O-H,CC(=O)OC([O])C=CC(=O)Oc1ccccc1 + hydrogen atom ([H]),109.8
C-H,CC(=O)OC(O)[C]=CC(=O)Oc1ccccc1 + hydrogen atom ([H]),113.3
C-H,CC(=O)OC(O)C=[C]C(=O)Oc1ccccc1 + hydrogen atom ([H]),113.8
C-H,CC(=O)OC(O)C=CC(=O)Oc1[c]cccc1 + hydrogen atom ([H]),114.7
C-H,CC(=O)OC(O)C=CC(=O)Oc1c[c]ccc1 + hydrogen atom ([H]),112.9
C-H,CC(=O)OC(O)C=CC(=O)Oc1cc[c]cc1 + hydrogen atom ([H]),113.3

C=Cc1ccc2c(S(C)(=O)=O)c[nH]c2c1

bond,radicals formed,enthalpy of homolysis (kcal/mol)
C-C,vinyl radical ([CH]=C) + CS(=O)(=O)c1c[nH]c2c[c]ccc12,116.5
C-S,C=Cc1ccc2[c]c[nH]c2c1 + C[S](=O)=O,92.1
C-S,C=Cc1ccc2c([S](=O)=O)c[nH]c2c1 + methyl radical ([CH3]),72.3
C-H,[CH]=Cc1ccc2c(S(C)(=O)=O)c[nH]c2c1 + hydrogen atom ([H]),111.1
C-H,C=[C]c1ccc2c(S(C)(=O)=O)c[nH]c2c1 + hydrogen atom ([H]),103.1
C-H,C=Cc1[c]cc2c(S(C)(=O)=O)c[nH]c2c1 + hydrogen atom ([H]),112.6
C-H,C=Cc1c[c]c2c(S(C)(=O)=O)c[nH]c2c1 + hydrogen atom ([H]),114.4
C-H,[CH2]S(=O)(=O)c1c[nH]c2cc(C=C)ccc12 + hydrogen atom ([H]),104.2
C-H,C=Cc1ccc2c(S(C)(=O)=O)[c][nH]c2c1 + hydrogen atom ([H]),121.5
N-H,C=Cc1ccc2c(c1)[N]C=C2S(C)(=O)=O + hydrogen atom ([H]),94.2
C-H,C=Cc1[c]c2[nH]cc(S(C)(=O)=O)c2cc1 + hydrogen atom ([H]),113.7

CP(C)C1=CCC1

bond,radicals formed,enthalpy of homolysis (kcal/mol)
C-P,methyl radical ([CH3]) + C[P]C1=CCC1,69.3
C-P,C[P]C + [C]1=CCC1,86.9
C-H,[CH2]P(C)C1=CCC1 + hydrogen atom ([H]),97.8
C-H,CP(C)C1=[C]CC1 + hydrogen atom ([H]),111.3
C-H,CP(C)C1=C[CH]C1 + hydrogen atom ([H]),89.2
C-H,CP(C)C1=CC[CH]1 + hydrogen atom ([H]),92.2

O=C(O)CC1CCC(CCl)C1

bond,radicals formed,enthalpy of homolysis (kcal/mol)
C-O,O=[C]CC1CCC(CCl)C1 + hydroxyl radical ([OH]),109.5
C-C,O=[C]O + [CH2]C1CCC(CCl)C1,93.5
C-C,[CH2]C(=O)O + ClCC1C[CH]CC1,83.4
C-C,O=C(O)CC1C[CH]CC1 + [CH2]Cl,86.1
C-Cl,[CH2]C1CCC(CC(=O)O)C1 + chlorine atom ([Cl]),85.6
O-H,[O]C(=O)CC1CCC(CCl)C1 + hydrogen atom ([H]),109.7
C-H,O=C(O)[CH]C1CCC(CCl)C1 + hydrogen atom ([H]),94.0
C-H,O=C(O)C[C]1CCC(CCl)C1 + hydrogen atom ([H]),95.5
C-H,O=C(O)CC1[CH]CC(CCl)C1 + hydrogen atom ([H]),97.0
C-H,O=C(O)CC1C[CH]C(CCl)C1 + hydrogen atom ([H]),97.1
C-H,O=C(O)CC1CC[C](CCl)C1 + hydrogen atom ([H]),93.3
C-H,O=C(O)CC1CCC([CH]Cl)C1 + hydrogen atom ([H]),97.7
C-H,O=C(O)CC1[CH]C(CCl)CC1 + hydrogen atom ([H]),97.3

C(#Cc1cocn1)c1cccnc1

bond,radicals formed,enthalpy of homolysis (kcal/mol)
C-C,[C]#Cc1cccnc1 + [c]1cocn1,144.1
C-C,[C]#Cc1cocn1 + [c]1cccnc1,138.5
C-H,C(#Cc1[c]ocn1)c1cccnc1 + hydrogen atom ([H]),122.2
C-H,C(#Cc1co[c]n1)c1cccnc1 + hydrogen atom ([H]),119.1
C-H,C(#Cc1cocn1)c1[c]ccnc1 + hydrogen atom ([H]),113.5
C-H,C(#Cc1cocn1)c1c[c]cnc1 + hydrogen atom ([H]),113.3
C-H,C(#Cc1cocn1)c1cc[c]nc1 + hydrogen atom ([H]),107.8
C-H,C(#Cc1cocn1)c1[c]nccc1 + hydrogen atom ([H]),108.0

ONc1ncns1

bond,radicals formed,enthalpy of homolysis (kcal/mol)
N-O,hydroxyl radical ([OH]) + [NH]c1ncns1,51.7
C-N,[NH]O + [c]1ncns1,87.9
O-H,[O]Nc1ncns1 + hydrogen atom ([H]),75.4
N-H,O[N]c1ncns1 + hydrogen atom ([H]),78.5
C-H,ONc1n[c]ns1 + hydrogen atom ([H]),113.0

O=CCc1cccc(C2CO2)c1

bond,radicals formed,enthalpy of homolysis (kcal/mol)
C-C,formyl radical ([CH]=O) + [CH2]c1cccc(C2CO2)c1,71.0
C-C,[CH2]C=O + [c]1cccc(C2CO2)c1,95.5
C-C,O=CCc1c[c]ccc1 + [CH]1CO1,109.9
C-H,O=[C]Cc1cccc(C2CO2)c1 + hydrogen atom ([H]),89.7
C-H,O=C[CH]c1cccc(C2CO2)c1 + hydrogen atom ([H]),82.7
C-H,O=CCc1[c]ccc(C2CO2)c1 + hydrogen atom ([H]),113.5
C-H,O=CCc1c[c]cc(C2CO2)c1 + hydrogen atom ([H]),113.0
C-H,O=CCc1cc[c]c(C2CO2)c1 + hydrogen atom ([H]),113.3
C-H,O=CCc1cccc([C]2CO2)c1 + hydrogen atom ([H]),96.9
C-H,O=CCc1cccc(C2[CH]O2)c1 + hydrogen atom ([H]),104.0
C-H,O=CCc1[c]c(C2CO2)ccc1 + hydrogen atom ([H]),113.8

CC(C)(C)c1ccnc([N+](=O)[O-])c1

bond,radicals formed,enthalpy of homolysis (kcal/mol)
C-C,methyl radical ([CH3]) + C[C](C)c1ccnc([N+](=O)[O-])c1,75.9
C-C,tert-butyl radical (C[C](C)C) + O=[N+]([O-])c1c[c]ccn1,100.7
C-H,[CH2]C(C)(C)c1ccnc([N+](=O)[O-])c1 + hydrogen atom ([H]),102.3
C-H,CC(C)(C)c1[c]cnc([N+](=O)[O-])c1 + hydrogen atom ([H]),113.1
C-H,CC(C)(C)c1c[c]nc([N+](=O)[O-])c1 + hydrogen atom ([H]),108.6
C-H,CC(C)(C)c1[c]c([N+](=O)[O-])ncc1 + hydrogen atom ([H]),114.0
C-N,CC(C)(C)c1c[c]ncc1 + O=[N+][O-],67.0